# Proton affinities, calculated (gas phase, 298.15 K, ±0.02 eV)

## OC1CCCC1S

ion formed: atom | proton affinity (eV)
OC1CCCC1[SH2+]: S | 8.531
[OH2+]C1CCCC1S: O | 8.477

## CSC1CCCSCC1

CSC1CCC[SH+]CC1: S | 8.953
C[SH+]C1CCCSCC1: S | 8.949

## CC(=O)NCN=CCO

CC(=O)NC[NH+]=CCO: N | 9.860
CC(=[OH+])NCN=CCO: O | 9.605

## NCc1cccnn1

NCc1cccn[nH+]1: N | 10.000
NCc1ccc[nH+]n1: N | 9.735
[NH3+]Cc1cccnn1: N | 9.690

## NCC(=O)NCC(=O)O

[NH3+]CC(=O)NCC(=O)O: N | 9.495
NCC(=[OH+])NCC(=O)O: O | 9.467

## O=[N+]([O-])C(O)S

O=[N+]([O-])C(O)[SH2+]: S | 7.342

## C=CC1C=C(C(N)=O)C1

C=CC1C=C(C(N)=[OH+])C1: O | 9.266

## Sc1cc(Cl)ccn1

Sc1cc(Cl)cc[nH+]1: N | 9.402
[SH2+]c1cc(Cl)ccn1: S | 7.944

## CC(=O)ONCC(F)F

CC(=O)O[NH2+]CC(F)F: N | 8.965
CC(=[OH+])ONCC(F)F: O | 8.807
CC(=O)[OH+]NCC(F)F: O | 7.747

## CN(CCl)C(=O)CN

CN(CCl)C(=O)C[NH3+]: N | 9.576
CN(CCl)C(=[OH+])CN: O | 9.536